# Computed electron affinities of radicals (isolated molecules, 298.15 K, from a machine-learned potential, ±0.5 kcal/mol)

{"radical": "[CH2]C(=O)OC(Cl)CC#CC", "anion": "[CH2-]C(=O)OC(Cl)CC#CC", "electron_affinity_kcal_per_mol": 52.2}
{"radical": "O=C(O)[CH]CC(=O)CCC(=O)O", "anion": "O=C(O)[CH-]CC(=O)CCC(=O)O", "electron_affinity_kcal_per_mol": 56.0}
{"radical": "O=C(O)C[CH]C(=O)CCC(=O)O", "anion": "O=C(O)C[CH-]C(=O)CCC(=O)O", "electron_affinity_kcal_per_mol": 82.3}